Effects of one substituent (calculated, isolated molecules, 298.15 K, machine-learned potential, ±2 kJ/mol)

Bond dissociation enthalpy:

substituent: molecule | product | bond dissociation enthalpy (kJ/mol)
4-nitrophenyl: C[Si](C)(C)CC(O)(C#N)c1ccc([N+](=O)[O-])cc1 | C[Si](C)(C)C[C](C#N)c1ccc([N+](=O)[O-])cc1 + [OH] | 302.7
H: C[Si](C)(C)CC(O)C#N | C[Si](C)(C)C[CH]C#N + [OH] | 341.7
ethyl: CCC(O)(C#N)C[Si](C)(C)C | CC[C](C#N)C[Si](C)(C)C + [OH] | 346.4
fluoromethyl: C[Si](C)(C)CC(O)(C#N)CF | C[Si](C)(C)C[C](C#N)CF + [OH] | 349.1
allyl: C=CCC(O)(C#N)C[Si](C)(C)C | C=CC[C](C#N)C[Si](C)(C)C + [OH] | 349.1
methoxymethyl: COCC(O)(C#N)C[Si](C)(C)C | COC[C](C#N)C[Si](C)(C)C + [OH] | 357.2
acetoxy: CC(=O)OC(O)(C#N)C[Si](C)(C)C | CC(=O)O[C](C#N)C[Si](C)(C)C + [OH] | 381.5

Proton affinity:

substituent: molecule | product | proton affinity (kJ/mol)
cyano: CC(C)c1cccc(NC(=O)CC#N)c1 | CC(C)c1cccc(NC(=[OH+])CC#N)c1 | 851.0
nitro: CC(C)c1cccc(NC(=O)C[N+](=O)[O-])c1 | CC(C)c1cccc(NC(=[OH+])C[N+](=O)[O-])c1 | 855.0
trifluoromethyl: CC(C)c1cccc(NC(=O)CC(F)(F)F)c1 | CC(C)c1cccc(NC(=[OH+])CC(F)(F)F)c1 | 864.7
chloro: CC(C)c1cccc(NC(=O)CCl)c1 | CC(C)c1cccc(NC(=[OH+])CCl)c1 | 867.4
bromo: CC(C)c1cccc(NC(=O)CBr)c1 | CC(C)c1cccc(NC(=[OH+])CBr)c1 | 871.2
fluoro: CC(C)c1cccc(NC(=O)CF)c1 | CC(C)c1cccc(NC(=[OH+])CF)c1 | 877.4
methylsulfonyl: CC(C)c1cccc(NC(=O)CS(C)(=O)=O)c1 | CC(C)c1cccc(NC(=[OH+])CS(C)(=O)=O)c1 | 880.4
ethynyl: C#CCC(=O)Nc1cccc(C(C)C)c1 | C#CCC(=[OH+])Nc1cccc(C(C)C)c1 | 886.5
mercapto: CC(C)c1cccc(NC(=O)CS)c1 | CC(C)c1cccc(NC(=[OH+])CS)c1 | 891.9
formyl: CC(C)c1cccc(NC(=O)CC=O)c1 | CC(C)c1cccc(NC(=[OH+])CC=O)c1 | 896.5
methoxy: COCC(=O)Nc1cccc(C(C)C)c1 | COCC(=[OH+])Nc1cccc(C(C)C)c1 | 899.4
carboxy: CC(C)c1cccc(NC(=O)CC(=O)O)c1 | CC(C)c1cccc(NC(=[OH+])CC(=O)O)c1 | 902.4
methylthio: CSCC(=O)Nc1cccc(C(C)C)c1 | CSCC(=[OH+])Nc1cccc(C(C)C)c1 | 902.4
ethyl: CCCC(=O)Nc1cccc(C(C)C)c1 | CCCC(=[OH+])Nc1cccc(C(C)C)c1 | 905.0
hydroxy: CC(C)c1cccc(NC(=O)CO)c1 | CC(C)c1cccc(NC(=[OH+])CO)c1 | 905.1
vinyl: C=CCC(=O)Nc1cccc(C(C)C)c1 | C=CCC(=[OH+])Nc1cccc(C(C)C)c1 | 906.7
H: CC(=O)Nc1cccc(C(C)C)c1 | CC(=[OH+])Nc1cccc(C(C)C)c1 | 907.1
acetoxy: CC(=O)OCC(=O)Nc1cccc(C(C)C)c1 | CC(=O)OCC(=[OH+])Nc1cccc(C(C)C)c1 | 907.6
methyl: CCC(=O)Nc1cccc(C(C)C)c1 | CCC(=[OH+])Nc1cccc(C(C)C)c1 | 911.1
acetyl: CC(=O)CC(=O)Nc1cccc(C(C)C)c1 | CC(=O)CC(=[OH+])Nc1cccc(C(C)C)c1 | 913.5
methoxycarbonyl: COC(=O)CC(=O)Nc1cccc(C(C)C)c1 | COC(=O)CC(=[OH+])Nc1cccc(C(C)C)c1 | 915.8
isopropyl: CC(C)CC(=O)Nc1cccc(C(C)C)c1 | CC(C)CC(=[OH+])Nc1cccc(C(C)C)c1 | 917.8
tert-butyl: CC(C)c1cccc(NC(=O)CC(C)(C)C)c1 | CC(C)c1cccc(NC(=[OH+])CC(C)(C)C)c1 | 919.5
cyclopropyl: CC(C)c1cccc(NC(=O)CC2CC2)c1 | CC(C)c1cccc(NC(=[OH+])CC2CC2)c1 | 920.8
amino: CC(C)c1cccc(NC(=O)CN)c1 | CC(C)c1cccc(NC(=[OH+])CN)c1 | 921.5
hydroxymethyl: CC(C)c1cccc(NC(=O)CCO)c1 | CC(C)c1cccc(NC(=[OH+])CCO)c1 | 923.5
carbamoyl: CC(C)c1cccc(NC(=O)CC(N)=O)c1 | CC(C)c1cccc(NC(=[OH+])CC(N)=O)c1 | 923.9
dimethylamino: CC(C)c1cccc(NC(=O)CN(C)C)c1 | CC(C)c1cccc(NC(=[OH+])CN(C)C)c1 | 928.3
acetamido: CC(=O)NCC(=O)Nc1cccc(C(C)C)c1 | CC(=O)NCC(=[OH+])Nc1cccc(C(C)C)c1 | 928.4
aminomethyl: CC(C)c1cccc(NC(=O)CCN)c1 | CC(C)c1cccc(NC(=[OH+])CCN)c1 | 955.6